Calculated conformers (gas phase, atoms numbered as in the SMILES, hydrogens last, ±0.4 kJ/mol)

CP(C)n1nnnc1C[C@@]1(/C=N/O)C[C@@H](Cl)C[C@@H]1F

conformer: shape | relative energy (kJ/mol)
1: C1-P2-N4-N5 48°; N7-C8-C9-C10 62°; C8-C9-C10-C11 65°; C9-C10-C11-N12 12°; C11-N12-O13-H29 -174° | 0.0
2: C1-P2-N4-N5 44°; N7-C8-C9-C10 72°; C8-C9-C10-C11 163°; C9-C10-C11-N12 120°; C11-N12-O13-H29 179° | 6.4
3: C1-P2-N4-N5 52°; N7-C8-C9-C10 26°; C8-C9-C10-C11 -76°; C9-C10-C11-N12 -21°; C11-N12-O13-H29 -176° | 8.6
4: C1-P2-N4-N5 55°; N7-C8-C9-C10 -51°; C8-C9-C10-C11 -58°; C9-C10-C11-N12 0°; C11-N12-O13-H29 -175° | 10.1
5: C1-P2-N4-N5 48°; N7-C8-C9-C10 -17°; C8-C9-C10-C11 -61°; C9-C10-C11-N12 141°; C11-N12-O13-H29 176° | 13.1

CP(C)n1nnnc1C[C@@]1(/C=N/O)C[C@@H](Cl)C[C@H]1F

1: C1-P2-N4-N5 56°; N7-C8-C9-C10 -61°; C8-C9-C10-C11 73°; C9-C10-C11-N12 128°; C11-N12-O13-H29 178° | 0.0
2: C1-P2-N4-N5 53°; N7-C8-C9-C10 -81°; C8-C9-C10-C11 -64°; C9-C10-C11-N12 123°; C11-N12-O13-H29 -179° | 2.5
3: C1-P2-N4-N5 -57°; N7-C8-C9-C10 70°; C8-C9-C10-C11 46°; C9-C10-C11-N12 114°; C11-N12-O13-H29 -178° | 3.8
4: C1-P2-N4-N5 -55°; N7-C8-C9-C10 77°; C8-C9-C10-C11 -69°; C9-C10-C11-N12 -128°; C11-N12-O13-H29 -179° | 4.0
5: C1-P2-N4-N5 -53°; N7-C8-C9-C10 7°; C8-C9-C10-C11 -63°; C9-C10-C11-N12 -113°; C11-N12-O13-H29 180° | 7.1

CP(C)n1nnnc1C[C@@]1(/C=N/O)C[C@H](Cl)C[C@@H]1F

1: C1-P2-N4-N5 52°; N7-C8-C9-C10 -78°; C8-C9-C10-C11 -178°; C9-C10-C11-N12 3°; C11-N12-O13-H29 179° | 0.0
2: C1-P2-N4-N5 -57°; N7-C8-C9-C10 72°; C8-C9-C10-C11 163°; C9-C10-C11-N12 112°; C11-N12-O13-H29 -178° | 3.8
3: C1-P2-N4-N5 -53°; N7-C8-C9-C10 77°; C8-C9-C10-C11 61°; C9-C10-C11-N12 -92°; C11-N12-O13-H29 173° | 4.5
4: C1-P2-N4-N5 -51°; N7-C8-C9-C10 -9°; C8-C9-C10-C11 180°; C9-C10-C11-N12 2°; C11-N12-O13-H29 179° | 6.1